Computed bonds broken and formed (gas phase, 298.15 K, bond dissociation enthalpies in kJ/mol, machine-learned potential, ±2 kJ/mol)

CC(C)(C)c1cccc([N+](=O)[O-])n1 + water (O) -> tert-butanol (CC(C)(C)O) + 2-nitropyridine (O=[N+]([O-])c1ccccn1): ΔH 51.6 kJ/mol
  broken: C-C in CC(C)(C)c1cccc([N+](=O)[O-])n1 413.1, O-H in water (O) 496.4
  formed: C-O in tert-butanol (CC(C)(C)O) 402.1, C-H in 2-nitropyridine (O=[N+]([O-])c1ccccn1) 455.8